# Electron affinities of radicals (calculated, gas phase, 298.15 K, machine-learned potential, ±0.5 kcal/mol)

radical,anion,electron affinity (kcal/mol)
O=C(NC12CCC[N]C1CCC2)c1nccc2c1CCCCC2,O=C(NC12CCC[N-]C1CCC2)c1nccc2c1CCCCC2,29.8
O=C(O)[CH]NC(C(=O)O)c1ccc(Cl)cc1,O=C(O)[CH-]NC(C(=O)O)c1ccc(Cl)cc1,37.0
[CH2]S(=O)C(Cc1ccc(F)cc1)=NC,[CH2-]S(=O)C(Cc1ccc(F)cc1)=NC,50.9
[CH2]S(=O)(=O)c1ncc(N)cn1,[CH2-]S(=O)(=O)c1ncc(N)cn1,52.3
C=C[C](SC=CCO)C(N)=O,C=C[C-](SC=CCO)C(N)=O,53.3
O=C(O)CN[C](C(=O)O)c1ccc(Cl)cc1,O=C(O)CN[C-](C(=O)O)c1ccc(Cl)cc1,55.7
CSCOC(=O)NCC[O],CSCOC(=O)NCC[O-],59.1
[O]CCc1nncs1,[O-]CCc1nncs1,62.3
CS(=O)(=O)c1ncc([NH])cn1,CS(=O)(=O)c1ncc([NH-])cn1,67.3
O=C([N]C12CCCNC1CCC2)c1nccc2c1CCCCC2,O=C([N-]C12CCCNC1CCC2)c1nccc2c1CCCCC2,67.3
CSCOC(=O)[N]CCO,CSCOC(=O)[N-]CCO,73.7
C=CC(SC=CCO)C([NH])=O,C=CC(SC=CCO)C([NH-])=O,82.1
[O]C(=O)C(NCC(=O)O)c1ccc(Cl)cc1,O=C(O)CNC(C(=O)[O-])c1ccc(Cl)cc1,101.1